# Bond strengths, computed (isolated molecules, 298.15 K, ±2 kJ/mol)

## NC(=O)c1cccnc1CO

bond: radicals formed, bond dissociation enthalpy (kJ/mol)
C-H: NC(=O)c1c[c]cnc1CO + hydrogen atom ([H]), 475
C-H: NC(=O)c1[c]ccnc1CO + hydrogen atom ([H]), 468
N-H: [NH]C(=O)c1cccnc1CO + hydrogen atom ([H]), 467
C-H: NC(=O)c1cc[c]nc1CO + hydrogen atom ([H]), 451
O-H: NC(=O)c1cccnc1C[O] + hydrogen atom ([H]), 450
C-C: N[C]=O + OCc1[c]cccn1, 419
C-N: amino radical ([NH2]) + O=[C]c1cccnc1CO, 413
C-C: NC(=O)c1[c]nccc1 + [CH2]O, 396
C-O: [CH2]c1ncccc1C(N)=O + hydroxyl radical ([OH]), 360
C-H: NC(=O)c1cccnc1[CH]O + hydrogen atom ([H]), 333

## NC(=O)c1cccnc1Cc1ccccc1

C-H: NC(=O)c1c[c]cnc1Cc1ccccc1 + hydrogen atom ([H]), 475
C-H: NC(=O)c1cccnc1Cc1cc[c]cc1 + hydrogen atom ([H]), 472
C-H: NC(=O)c1cccnc1Cc1[c]cccc1 + hydrogen atom ([H]), 471
C-H: NC(=O)c1cccnc1Cc1c[c]ccc1 + hydrogen atom ([H]), 470
N-H: [NH]C(=O)c1cccnc1Cc1ccccc1 + hydrogen atom ([H]), 467
C-H: NC(=O)c1[c]ccnc1Cc1ccccc1 + hydrogen atom ([H]), 466
C-H: NC(=O)c1cc[c]nc1Cc1ccccc1 + hydrogen atom ([H]), 449
C-C: N[C]=O + [c]1cccnc1Cc1ccccc1, 419
C-N: amino radical ([NH2]) + O=[C]c1cccnc1Cc1ccccc1, 410
C-C: [CH2]c1ncccc1C(N)=O + phenyl radical ([c]1ccccc1), 391
C-C: NC(=O)c1[c]nccc1 + benzyl radical ([CH2]c1ccccc1), 353
C-H: NC(=O)c1cccnc1[CH]c1ccccc1 + hydrogen atom ([H]), 352

## NC(=O)c1cccnc1S

C-H: NC(=O)c1c[c]cnc1S + hydrogen atom ([H]), 478
N-H: [NH]C(=O)c1cccnc1S + hydrogen atom ([H]), 465
C-H: NC(=O)c1[c]ccnc1S + hydrogen atom ([H]), 460
C-H: NC(=O)c1cc[c]nc1S + hydrogen atom ([H]), 451
C-C: N[C]=O + Sc1[c]cccn1, 417
C-N: amino radical ([NH2]) + O=[C]c1cccnc1S, 409
S-H: NC(=O)c1cccnc1[S] + hydrogen atom ([H]), 360
C-S: NC(=O)c1[c]nccc1 + sulfanyl radical ([SH]), 339

## NC(=O)c1ncccc1-c1ccccc1

C-C: NC(=O)c1[c]cccn1 + phenyl radical ([c]1ccccc1), 483
N-H: [NH]C(=O)c1ncccc1-c1ccccc1 + hydrogen atom ([H]), 480
C-H: NC(=O)c1nc[c]cc1-c1ccccc1 + hydrogen atom ([H]), 475
C-H: NC(=O)c1ncccc1-c1cc[c]cc1 + hydrogen atom ([H]), 472
C-H: NC(=O)c1ncccc1-c1[c]cccc1 + hydrogen atom ([H]), 472
C-H: NC(=O)c1ncc[c]c1-c1ccccc1 + hydrogen atom ([H]), 472
C-H: NC(=O)c1ncccc1-c1c[c]ccc1 + hydrogen atom ([H]), 471
C-H: NC(=O)c1n[c]ccc1-c1ccccc1 + hydrogen atom ([H]), 452
C-N: amino radical ([NH2]) + O=[C]c1ncccc1-c1ccccc1, 423
C-C: N[C]=O + [c]1ncccc1-c1ccccc1, 394